**Computed bonds broken and formed (gas phase, 298.15 K, bond dissociation enthalpies in kcal/mol, from a machine-learned potential, ±0.7 kcal/mol)**

O=[N+]([O-])c1ccc(-c2c[nH]c3ccccc23)cc1 + CCl → C + O=[N+]([O-])c1ccc(-c2c[nH]c3ccccc23)cc1Cl
Broken: H-C in O=[N+]([O-])c1ccc(-c2c[nH]c3ccccc23)cc1 115.3, C-Cl in CCl 83.6
Formed: H-C in C 104.7, C-Cl in O=[N+]([O-])c1ccc(-c2c[nH]c3ccccc23)cc1Cl 92.4
ΔH = 198.9 - 197.1 = 1.8 kcal/mol